## Conformers, calculated (isolated molecules, atoms numbered as in the SMILES, hydrogens last, ±0.4 kJ/mol)

### C[C@H](c1ccccc1N(C)[Si](C)(C)C)[C@]1(N)SCCC[C@@H]1N

| conformer | shape | energy above the lowest (kJ/mol) |
| --- | --- | --- |
| 1 | C1-C2-C3-C4 -45°; C7-C8-N9-C10 -51°; C8-N9-Si11-C12 38°; C1-C2-C15-N16 68°; C2-C15-N16-H43 -56°; C2 on C15 equatorial; N16 on C15 axial; N22 on C21 axial | 0.0 |
| 2 | C1-C2-C3-C4 -45°; C7-C8-N9-C10 -47°; C8-N9-Si11-C12 24°; C1-C2-C15-N16 156°; C2-C15-N16-H43 -58°; C2 on C15 equatorial; N16 on C15 axial; N22 on C21 axial | 15.6 |
| 3 | C1-C2-C3-C4 -44°; C7-C8-N9-C10 -54°; C8-N9-Si11-C12 22°; C1-C2-C15-N16 -85°; C2-C15-N16-H43 -60°; C2 on C15 equatorial; N16 on C15 axial; N22 on C21 axial | 17.4 |
| 4 | C1-C2-C3-C4 -58°; C7-C8-N9-C10 -51°; C8-N9-Si11-C12 -12°; C1-C2-C15-N16 60°; C2-C15-N16-H43 -158°; C2 on C15 axial; N16 on C15 equatorial; N22 on C21 equatorial | 17.9 |
| 5 | C1-C2-C3-C4 -57°; C7-C8-N9-C10 98°; C8-N9-Si11-C12 -143°; C1-C2-C15-N16 154°; C2-C15-N16-H43 -55°; C2 on C15 equatorial; N16 on C15 axial; N22 on C21 axial | 19.3 |

### CC(=O)[C@H]1C[C@@H]1B(O)O

| conformer | shape | energy above the lowest (kJ/mol) |
| --- | --- | --- |
| 1 | C1-C2-C4-C5 143°; C5-C6-B7-O8 -36°; C6-B7-O8-H17 179°; C6-B7-O9-H18 0° | 0.0 |
| 2 | C1-C2-C4-C5 154°; C5-C6-B7-O8 158°; C6-B7-O8-H17 180°; C6-B7-O9-H18 4° | 8.1 |
| 3 | C1-C2-C4-C5 147°; C5-C6-B7-O8 -33°; C6-B7-O8-H17 180°; C6-B7-O9-H18 -180° | 12.9 |
| 4 | C1-C2-C4-C5 -31°; C5-C6-B7-O8 142°; C6-B7-O8-H17 180°; C6-B7-O9-H18 -3° | 15.7 |

### CNc1n[nH]nc1C(=O)[C@H](F)CCO

| conformer | shape | energy above the lowest (kJ/mol) |
| --- | --- | --- |
| 1 | C1-N2-C3-N4 -11°; N6-C7-C8-O9 177°; C7-C8-C10-F11 -147°; C8-C10-C12-C13 -66°; C10-C12-C13-O14 -60°; hydrogen bond N2-H···O9 2.21 Å; hydrogen bond O14-H···N6 2.08 Å | 0.0 |
| 2 | C1-N2-C3-N4 12°; N6-C7-C8-O9 -177°; C7-C8-C10-F11 -159°; C8-C10-C12-C13 44°; C10-C12-C13-O14 60°; hydrogen bond N2-H···O9 2.25 Å | 3.5 |
| 3 | C1-N2-C3-N4 15°; N6-C7-C8-O9 -175°; C7-C8-C10-F11 -160°; C8-C10-C12-C13 178°; C10-C12-C13-O14 -75°; hydrogen bond N2-H···O9 2.24 Å | 4.4 |
| 4 | C1-N2-C3-N4 -14°; N6-C7-C8-O9 -175°; C7-C8-C10-F11 32°; C8-C10-C12-C13 56°; C10-C12-C13-O14 66°; hydrogen bond N2-H···O9 2.18 Å; hydrogen bond O14-H···N6 2.17 Å | 4.7 |
| 5 | C1-N2-C3-N4 14°; N6-C7-C8-O9 -175°; C7-C8-C10-F11 -161°; C8-C10-C12-C13 180°; C10-C12-C13-O14 64°; hydrogen bond N2-H···O9 2.23 Å | 4.8 |

### CSc1ccc(NC(C)=O)nc1

| conformer | shape | energy above the lowest (kJ/mol) |
| --- | --- | --- |
| 1 | C1-S2-C3-C4 -77°; C5-C6-N7-C8 3°; C6-N7-C8-C9 178° | 0.0 |
| 2 | C1-S2-C3-C4 -76°; C5-C6-N7-C8 -173°; C6-N7-C8-C9 -1° | 16.2 |
| 3 | C1-S2-C3-C4 -136°; C5-C6-N7-C8 180°; C6-N7-C8-C9 0° | 18.5 |
| 4 | C1-S2-C3-C4 -94°; C5-C6-N7-C8 24°; C6-N7-C8-C9 -3° | 20.2 |
| 5 | C1-S2-C3-C4 -178°; C5-C6-N7-C8 1°; C6-N7-C8-C9 -1° | 20.6 |

### Cc1ccc([C@H]2C(=O)OC[C@@H]2[C@H]2CO2)cc1

| conformer | shape | energy above the lowest (kJ/mol) |
| --- | --- | --- |
| 1 | C4-C5-C6-C7 117°; C10-C11-C12-C13 -142° | 0.0 |
| 2 | C4-C5-C6-C7 -20°; C10-C11-C12-C13 -25° | 1.5 |
| 3 | C4-C5-C6-C7 166°; C10-C11-C12-C13 105° | 4.1 |
| 4 | C4-C5-C6-C7 -44°; C10-C11-C12-C13 -40° | 5.3 |
| 5 | C4-C5-C6-C7 -125°; C10-C11-C12-C13 81° | 6.7 |

### Cc1ccc([C@H]2C(=O)OC[C@@H]2[C@@H]2CO2)cc1

| conformer | shape | energy above the lowest (kJ/mol) |
| --- | --- | --- |
| 1 | C4-C5-C6-C7 139°; C10-C11-C12-C13 148° | 0.0 |
| 2 | C4-C5-C6-C7 -43°; C10-C11-C12-C13 21° | 0.1 |
| 3 | C4-C5-C6-C7 -16°; C10-C11-C12-C13 -90° | 3.4 |
| 4 | C4-C5-C6-C7 162°; C10-C11-C12-C13 145° | 4.7 |
| 5 | C4-C5-C6-C7 -104°; C10-C11-C12-C13 -87° | 7.4 |